**Enthalpies of homolysis, calculated (gas phase, 298.15 K, from a machine-learned potential, ±0.5 kcal/mol)**

**CCCC(O)CCO**

| bond | radicals formed | enthalpy of homolysis (kcal/mol) |
| --- | --- | --- |
| C-C | [CH2]CC + O[CH]CCO | 84.6 |
| C-C | [CH3] (methyl radical) + [CH2]CC(O)CCO | 88.1 |
| C-C | CCC[CH]O + [CH2]CO | 88.2 |
| C-C | [CH2]C(O)CCC + [CH2]O | 88.3 |
| C-C | [CH2]C (ethyl radical) + [CH2]C(O)CCO | 89.1 |
| C-H | CCC[C](O)CCO + [H] (hydrogen atom) | 93.1 |
| C-H | CCCC(O)C[CH]O + [H] (hydrogen atom) | 93.4 |
| C-O | [CH2]CC(O)CCC + [OH] (hydroxyl radical) | 94.7 |
| C-O | CCC[CH]CCO + [OH] (hydroxyl radical) | 97.0 |
| C-H | C[CH]CC(O)CCO + [H] (hydrogen atom) | 98.4 |
| C-H | CC[CH]C(O)CCO + [H] (hydrogen atom) | 98.9 |
| C-H | CCCC(O)[CH]CO + [H] (hydrogen atom) | 100.5 |
| C-H | [CH2]CCC(O)CCO + [H] (hydrogen atom) | 101.4 |
| O-H | CCCC(O)CC[O] + [H] (hydrogen atom) | 106.0 |
| O-H | CCCC([O])CCO + [H] (hydrogen atom) | 106.4 |

**O=CC(O)C(=O)CO**

| bond | radicals formed | enthalpy of homolysis (kcal/mol) |
| --- | --- | --- |
| C-C | [CH]=O (formyl radical) + O=C([CH]O)CO | 64.5 |
| C-C | O=C[CH]O + O=[C]CO | 65.4 |
| C-H | O=C[C](O)C(=O)CO + [H] (hydrogen atom) | 75.5 |
| C-H | O=CC(O)C(=O)[CH]O + [H] (hydrogen atom) | 79.4 |
| C-C | O=[C]C(O)C=O + [CH2]O | 84.4 |
| C-O | O=C[CH]C(=O)CO + [OH] (hydroxyl radical) | 86.7 |
| C-O | [CH2]C(=O)C(O)C=O + [OH] (hydroxyl radical) | 88.4 |
| C-H | O=[C]C(O)C(=O)CO + [H] (hydrogen atom) | 92.1 |
| O-H | [O]CC(=O)C(O)C=O + [H] (hydrogen atom) | 109.2 |
| O-H | [O]C(C=O)C(=O)CO + [H] (hydrogen atom) | 111.0 |

**C=CC1=CC(C(=C)C)C1**

| bond | radicals formed | enthalpy of homolysis (kcal/mol) |
| --- | --- | --- |
| C-H | C=CC1=C[C](C(=C)C)C1 + [H] (hydrogen atom) | 77.7 |
| C-C | C=CC1=C[CH]C1 + C=[C]C | 84.4 |
| C-H | [CH2]C(=C)C1C=C(C=C)C1 + [H] (hydrogen atom) | 88.8 |
| C-H | C=CC1=CC(C(=C)C)[CH]1 + [H] (hydrogen atom) | 93.3 |
| C-C | C=[C]C1C=C(C=C)C1 + [CH3] (methyl radical) | 99.4 |
| C-H | C=[C]C1=CC(C(=C)C)C1 + [H] (hydrogen atom) | 108.7 |
| C-H | C=CC1=[C]C(C(=C)C)C1 + [H] (hydrogen atom) | 111.5 |
| C-H | [CH]=CC1=CC(C(=C)C)C1 + [H] (hydrogen atom) | 112.0 |
| C-H | [CH]=C(C)C1C=C(C=C)C1 + [H] (hydrogen atom) | 112.1 |
| C-C | [CH]=C (vinyl radical) + C=C(C)C1C=[C]C1 | 118.7 |

**Nc1cc(S)[nH]n1**

| bond | radicals formed | enthalpy of homolysis (kcal/mol) |
| --- | --- | --- |
| S-H | Nc1cc([S])[nH]n1 + [H] (hydrogen atom) | 75.0 |
| N-H | NC1=N[N]C(S)=C1 + [H] (hydrogen atom) | 89.1 |
| N-H | [NH]c1cc(S)[nH]n1 + [H] (hydrogen atom) | 91.0 |
| C-S | Nc1c[c][nH]n1 + [SH] (sulfanyl radical) | 94.1 |
| C-N | [NH2] (amino radical) + Sc1c[c]n[nH]1 | 109.1 |
| C-H | Nc1[c]c(S)[nH]n1 + [H] (hydrogen atom) | 121.2 |

**COCNC(=O)CCN**

| bond | radicals formed | enthalpy of homolysis (kcal/mol) |
| --- | --- | --- |
| C-C | [CH2]C(=O)NCOC + [CH2]N | 81.3 |
| C-O | C[O] (methoxy radical) + [CH2]NC(=O)CCN | 81.9 |
| C-O | [CH3] (methyl radical) + NCCC(=O)NC[O] | 84.0 |
| C-N | [CH2]CC(=O)NCOC + [NH2] (amino radical) | 88.2 |
| C-C | COCN[C]=O + [CH2]CN | 90.3 |
| C-H | COCNC(=O)C[CH]N + [H] (hydrogen atom) | 92.0 |
| C-H | CO[CH]NC(=O)CCN + [H] (hydrogen atom) | 94.4 |
| C-H | COCNC(=O)[CH]CN + [H] (hydrogen atom) | 96.0 |
| C-H | [CH2]OCNC(=O)CCN + [H] (hydrogen atom) | 96.3 |
| C-N | [CH2]OC + [NH]C(=O)CCN | 97.2 |
| C-N | COC[NH] + NCC[C]=O | 98.6 |
| N-H | COCNC(=O)CC[NH] + [H] (hydrogen atom) | 100.4 |
| N-H | COC[N]C(=O)CCN + [H] (hydrogen atom) | 109.8 |

**NCCNCC1CC1**

| bond | radicals formed | enthalpy of homolysis (kcal/mol) |
| --- | --- | --- |
| C-C | [CH2]N + [CH2]NCC1CC1 | 75.3 |
| C-N | [NH]CCN + [CH2]C1CC1 | 79.7 |
| C-N | [CH2]CN + [NH]CC1CC1 | 83.7 |
| C-N | [NH2] (amino radical) + [CH2]CNCC1CC1 | 86.3 |
| C-C | [CH2]NCCN + [CH]1CC1 | 90.5 |
| C-H | NCCN[CH]C1CC1 + [H] (hydrogen atom) | 91.1 |
| C-H | N[CH]CNCC1CC1 + [H] (hydrogen atom) | 91.5 |
| C-H | NC[CH]NCC1CC1 + [H] (hydrogen atom) | 91.6 |
| N-H | NCC[N]CC1CC1 + [H] (hydrogen atom) | 94.5 |
| N-H | [NH]CCNCC1CC1 + [H] (hydrogen atom) | 99.7 |
| C-H | NCCNC[C]1CC1 + [H] (hydrogen atom) | 106.9 |
| C-H | NCCNCC1[CH]C1 + [H] (hydrogen atom) | 108.6 |